**Interaction energies (calculated, gas phase, molecules kept rigid in the shapes that they have in contact, zero with the same shapes far apart, ±0.1 kcal/mol)**

**C[C@@H](O)/C=C/S and C#N, O···H**

distance (Å)  interaction energy (kcal/mol)
1.61          -2.4
1.81          -5.3
2.01          -6.0
2.21          -5.7
2.41          -5.0
2.71          -3.9
3.01          -3.0
3.51          -2.0
4.01          -1.3
5.01          -0.7
6.01          -0.4
8.01          -0.2

**C#CCC#N and c1ccccc1, C···C**

distance (Å)  interaction energy (kcal/mol)
2.96          -2.6
3.16          -4.7
3.36          -5.1
3.56          -4.9
3.76          -4.3
4.06          -3.4
4.36          -2.6
4.86          -1.6
5.36          -1.0
6.36          -0.4
7.36          -0.2
9.36          -0.1

**NCN and N, N···N**

distance (Å)  interaction energy (kcal/mol)
2.73          -2.7
2.93          -5.4
3.13          -6.0
3.33          -5.7
3.53          -5.0
3.83          -3.8
4.13          -2.7
4.63          -1.5
5.13          -0.8
6.13          -0.3
7.13          -0.1
9.13          0.0

**F[C@@H](Cl)[C@@H]1CO1 and CC(N)=O, O···H**

distance (Å)  interaction energy (kcal/mol)
1.57          -5.1
1.77          -9.7
1.97          -10.7
2.17          -10.1
2.37          -9.0
2.67          -7.0
2.97          -5.4
3.47          -3.4
3.97          -2.2
4.97          -1.1
5.97          -0.6
7.97          -0.2

**CSC[C@@H]1CO1 and CS, S···S**

distance (Å)  interaction energy (kcal/mol)
3.48          -2.5
3.68          -3.9
3.88          -4.3
4.08          -4.0
4.28          -3.6
4.58          -2.8
4.88          -2.1
5.38          -1.3
5.88          -0.7
6.88          -0.2
7.88          -0.1
9.88          0.0

**O=C(O)CCl and CN(C)C, H···N**

distance (Å)  interaction energy (kcal/mol)
1.23          -4.1
1.43          -15.1
1.63          -17.3
1.83          -16.2
2.03          -13.8
2.33          -10.1
2.63          -7.2
3.13          -4.0
3.63          -2.3
4.63          -0.9
5.63          -0.4
7.63          -0.1